## Enthalpies of homolysis of CCCC=NCC (computed, isolated molecules, 298.15 K, machine-learned potential, ±0.4 kcal/mol)

bond,radicals formed,enthalpy of homolysis (kcal/mol)
C-C,[CH3] + [CH2]CC=NCC,89.9
C-C,[CH2]C + [CH2]C=NCC,77.6
C-C,[CH2]CC + [CH]=NCC,89.6
C-N,CCCC=[N] + [CH2]C,74.6
C-C,[CH2]N=CCCC + [CH3],78.7
C-H,[CH2]CCC=NCC + [H],101.1
C-H,C[CH]CC=NCC + [H],98.7
C-H,CC[CH]C=NCC + [H],87.5
C-H,CCC[C]=NCC + [H],96.4
C-H,C[CH]N=CCCC + [H],85.9
C-H,[CH2]CN=CCCC + [H],102.2